**Proton affinities, computed (gas phase, 298.15 K, ±0.5 kcal/mol)**

C#CN1CCC(Cl)C1

ion formed	atom	proton affinity (kcal/mol)
C#C[NH+]1CCC(Cl)C1	N	208.7

C#CN1CCC(N)C1

ion formed	atom	proton affinity (kcal/mol)
C#CN1CCC([NH3+])C1	N	221.4
C#C[NH+]1CCC(N)C1	N	218.6